Calculated enthalpies of isomers (gas phase, 298.15 K, ±1.2 kJ/mol):

C13H22N2O4

| isomer | ΔH relative to the lowest isomer listed (kJ/mol) |
| --- | --- |
| COC(=O)[C@]12CCCC[C@@]1(NC(=O)CO)NCCC2 | 0 |
| COC(=O)[C@]12CCCC[C@]1(NC(=O)CO)NCCC2 | 24 |

C13H11FN4O3S3

| isomer | ΔH relative to the lowest isomer listed (kJ/mol) |
| --- | --- |
| C#C[C@]1(CCO)c2nnsc2S[C@H]1S[C@H](F)CC(=O)c1cnno1 | 0 |
| C#C[C@]1(CCO)c2nnsc2S[C@@H]1S[C@H](F)CC(=O)c1cnno1 | 1 |
| C#C[C@]1(CCO)c2nnsc2S[C@@H]1S[C@@H](F)CC(=O)c1cnno1 | 2 |
| C#C[C@]1(CCO)c2nnsc2S[C@H]1S[C@@H](F)CC(=O)c1cnno1 | 5 |

C13H17NO

| isomer | ΔH relative to the lowest isomer listed (kJ/mol) |
| --- | --- |
| C[C@H]1CCC[C@@H]1C(=O)Nc1ccccc1 | 0 |
| C[C@H]1CCC[C@H]1C(=O)Nc1ccccc1 | 4 |